Hydrogenation of the C=N bond with [H][H] by substituent (calculated, gas phase, 298.15 K, ±2 kJ/mol):

substituent	molecule	product	reaction enthalpy (kJ/mol)
carbamoyl	N=C(O)CC(N)=O	NC(=O)CC(N)O	-68
bromo	N=C(O)CBr	NC(O)CBr	-67
carboxy	N=C(O)CC(=O)O	NC(O)CC(=O)O	-67
formyl	N=C(O)CC=O	NC(O)CC=O	-67
methoxycarbonyl	COC(=O)CC(=N)O	COC(=O)CC(N)O	-66
chloro	N=C(O)CCl	NC(O)CCl	-66
trifluoromethoxy	N=C(O)COC(F)(F)F	NC(O)COC(F)(F)F	-65
cyanomethyl	N#CCCC(=N)O	N#CCCC(N)O	-62
fluoro	N=C(O)CF	NC(O)CF	-62
difluoromethyl	N=C(O)CC(F)F	NC(O)CC(F)F	-61
methoxy	COCC(=N)O	COCC(N)O	-61
hydroxy	N=C(O)CO	NC(O)CO	-60
acetamido	CC(=O)NCC(=N)O	CC(=O)NCC(N)O	-60
methoxymethyl	COCCC(=N)O	COCCC(N)O	-60
ethynyl	C#CCC(=N)O	C#CCC(N)O	-59
oxiranyl	N=C(O)CC1CO1	NC(O)CC1CO1	-59
chloromethyl	N=C(O)CCCl	NC(O)CCCl	-58
2-thienyl	N=C(O)Cc1cccs1	NC(O)Cc1cccs1	-58
methylthio	CSCC(=N)O	CSCC(N)O	-57
fluoromethyl	N=C(O)CCF	NC(O)CCF	-57
4-nitrophenyl	N=C(O)Cc1ccc([N+](=O)[O-])cc1	NC(O)Cc1ccc([N+](=O)[O-])cc1	-56
4-pyridyl	N=C(O)Cc1ccncc1	NC(O)Cc1ccncc1	-56
4-(trifluoromethyl)phenyl	N=C(O)Cc1ccc(C(F)(F)F)cc1	NC(O)Cc1ccc(C(F)(F)F)cc1	-56
2-oxopropyl	CC(=O)CCC(=N)O	CC(=O)CCC(N)O	-56
propargyl	C#CCCC(=N)O	C#CCCC(N)O	-55
vinyl	C=CCC(=N)O	C=CCC(N)O	-55
4-fluorophenyl	N=C(O)Cc1ccc(F)cc1	NC(O)Cc1ccc(F)cc1	-55
phenyl	N=C(O)Cc1ccccc1	NC(O)Cc1ccccc1	-55
aminomethyl	N=C(O)CCN	NCCC(N)O	-55
4-methylphenyl	Cc1ccc(CC(=N)O)cc1	Cc1ccc(CC(N)O)cc1	-55
2-hydroxyethyl	N=C(O)CCCO	NC(O)CCCO	-55
4-methoxyphenyl	COc1ccc(CC(=N)O)cc1	COc1ccc(CC(N)O)cc1	-54
4-aminophenyl	N=C(O)Cc1ccc(N)cc1	Nc1ccc(CC(N)O)cc1	-54
benzyl	N=C(O)CCc1ccccc1	NC(O)CCc1ccccc1	-54
methyl	CCC(=N)O	CCC(N)O	-52
ethyl	CCCC(=N)O	CCCC(N)O	-51
isopropyl	CC(C)CC(=N)O	CC(C)CC(N)O	-51
cyclopropyl	N=C(O)CC1CC1	NC(O)CC1CC1	-51
silyl	N=C(O)C[SiH3]	NC(O)C[SiH3]	-49
tert-butyl	CC(C)(C)CC(=N)O	CC(C)(C)CC(N)O	-45